# Computed reaction enthalpies from bond strengths (isolated molecules, 298.15 K, bond dissociation enthalpies in kJ/mol, machine-learned potential, ±2 kJ/mol)

COC(=O)OC[N+](=O)[O-] + CCl (chloromethane) -> C[N+](=O)[O-] (nitromethane) + COC(=O)OCCl; broken N-C in COC(=O)OC[N+](=O)[O-] 246.6, C-Cl in CCl (chloromethane) 349.7; formed N-C in C[N+](=O)[O-] (nitromethane) 253.2, C-Cl in COC(=O)OCCl 346.3; ΔH 596.3 - 599.5 = -3.2 kJ/mol